**Calculated tautomers (isolated molecules, 298.15 K, ±0.5 kcal/mol)**

tautomer A: tautomer B, ΔH (A to B) (kcal/mol), ΔG (A to B) (kcal/mol)
C=C(O)NC1CCC(NC(C)=O)CC1: CC(=O)NC1CCC(NC(C)=O)CC1, -27.0, -28.4
C=C(O)NC1CCC(N=C(C)O)CC1: CC(=O)NC1CCC(NC(C)=O)CC1, -39.6, -41.5
C=C(O)NC1CCC(NC(=C)O)CC1: CC(=O)NC1CCC(NC(C)=O)CC1, -50.0, -51.8
CC(O)=NC1CCC(N=C(C)O)CC1: CC(=O)NC1CCC(NC(C)=O)CC1, -28.4, -29.9
C=Cc1cc2ccc(C(=N)O)cc2o1: C=Cc1cc2ccc(C(N)=O)cc2o1, -11.3, -11.5
CN(C)C=C(O)N(C)CC(=O)O: CN(C)CC(=O)N(C)CC(=O)O, -20.7, -20.8
CN(C)CC(=O)N(C)C=C(O)O: CN(C)CC(=O)N(C)CC(=O)O, -17.2, -17.5
CN(C)C=C(O)N(C)C=C(O)O: CN(C)CC(=O)N(C)CC(=O)O, -41.8, -41.3
OC(=NCF)NCCc1ccccc1: O=C(NCF)NCCc1ccccc1, -14.9, -14.9
OC(=NCCc1ccccc1)NCF: O=C(NCF)NCCc1ccccc1, -18.3, -18.1
C=C(O)NCC(C)CC#N: CC(=O)NCC(C)CC#N, -24.8, -25.7
CC(O)=NCC(C)CC#N: CC(=O)NCC(C)CC#N, -11.9, -12.7
CN(C)C=C(O)C=CCN(C)C: CN(C)CC=CC(=O)CN(C)C, -3.6, -4.4
COc1cncc(C(=N)O)c1: COc1cncc(C(N)=O)c1, -12.0, -12.3
CCOC(O)C=O: CCOC(=O)CO, -18.6, -18.6
CCOC(O)=CO: CCOC(=O)CO, -27.7, -27.1